Computed positions (Å), relaxed positions (Å), forces (eV/Å, ±0.009) and work on the way back, half of force times distance (eV), a distorted molecule. Atoms in the order of the SMILES, hydrogens last

CN(/C=C/C(F)(F)F)Cc1ccco1:

C1: at (-1.011, -1.459, -0.963); relaxed (-1.001, -1.436, -1.000); force (1.276, 0.091, -2.339); work (0.051)
N2: at (-0.961, -0.842, 0.309); relaxed (-0.878, -0.922, 0.346); force (1.663, -0.743, 3.862); work (0.170)
C3: at (-1.363, 0.453, 0.672); relaxed (-1.394, 0.319, 0.607); force (-3.017, -4.524, -9.848); work (0.670)
C4: at (-2.278, 0.990, -0.157); relaxed (-2.153, 1.052, -0.222); force (0.561, 4.084, 0.145); work (0.157)
C5: at (-2.762, 2.470, 0.200); relaxed (-2.726, 2.346, 0.206); force (-2.208, -13.841, 5.745); work (0.836)
F6: at (-2.336, 3.260, -0.513); relaxed (-2.321, 3.359, -0.580); force (3.291, 9.619, -8.384); work (0.782)
F7: at (-4.101, 2.283, 0.170); relaxed (-4.072, 2.352, 0.139); force (-0.888, 1.983, 0.376); work (0.050)
F8: at (-2.311, 2.718, 1.412); relaxed (-2.401, 2.676, 1.464); force (-0.657, 0.990, 2.310); work (0.069)
C9: at (0.194, -1.248, 1.168); relaxed (0.325, -1.306, 1.070); force (1.820, -0.947, -6.242); work (0.453)
C10: at (1.445, -0.720, 0.470); relaxed (1.580, -0.775, 0.471); force (5.514, -2.084, -2.422); work (0.428)
C11: at (2.618, -1.349, -0.271); relaxed (2.613, -1.345, -0.200); force (-3.205, 0.155, 1.823); work (0.073)
C12: at (3.414, -0.241, -0.674); relaxed (3.489, -0.275, -0.576); force (2.637, -4.230, -1.164); work (0.114)
C13: at (2.969, 0.861, -0.195); relaxed (2.915, 0.858, -0.110); force (-5.254, -5.529, 1.089); work (0.196)
O14: at (1.795, 0.565, 0.456); relaxed (1.750, 0.576, 0.533); force (-1.876, 1.994, 1.186); work (0.099)
H15: at (-2.038, -1.512, -1.368); relaxed (-2.051, -1.453, -1.285); force (0.405, 0.032, 0.352); work (0.013)
H16: at (-0.568, -2.533, -0.925); relaxed (-0.618, -2.453, -1.028); force (-0.773, 1.955, 0.086); work (0.093)
H17: at (-0.371, -0.836, -1.746); relaxed (-0.447, -0.831, -1.726); force (-1.107, -1.302, 1.215); work (0.051)
H18: at (-1.272, 0.686, 1.576); relaxed (-1.168, 0.697, 1.594); force (1.225, 2.163, 7.226); work (0.141)
H19: at (-2.422, 0.835, -1.227); relaxed (-2.393, 0.759, -1.231); force (0.130, -0.729, 0.440); work (0.029)
H20: at (0.449, -2.325, 1.086); relaxed (0.388, -2.394, 1.093); force (-1.039, 0.369, 0.791); work (0.022)
H21: at (0.156, -0.805, 2.062); relaxed (0.222, -0.955, 2.097); force (-0.564, 1.042, 3.636); work (-0.033)
H22: at (2.921, -2.425, -0.375); relaxed (2.736, -2.395, -0.399); force (-0.758, 1.313, -0.021); work (0.090)
H23: at (4.381, -0.378, -1.102); relaxed (4.415, -0.344, -1.119); force (0.318, 0.044, -0.494); work (0.010)
H24: at (3.210, 1.745, -0.067); relaxed (3.191, 1.896, -0.145); force (2.508, 8.096, 0.631); work (0.563)

Sum of the work: 5.125 eV. Energy above the relaxed shape: 4.931 eV